## Reaction energies, calculated (isolated molecules, 298.15 K, ±0.5 kcal/mol)

reaction,type,heat of reaction (kcal/mol),Gibbs energy of reaction (kcal/mol)
OCCC=CCl + Cl = OCCCC(Cl)Cl,addition of hydrogen chloride to the C=C bond,-12.8,-1.7
OCCC=CCl + Cl = OCCC(Cl)CCl,addition of hydrogen chloride to the C=C bond,-15.9,-5.1
OCCC=CCl + O = OCCC(O)CCl,addition of water to the C=C bond,-13.5,-1.7
OCCC=CCl + O = OCCCC(O)Cl,addition of water to the C=C bond,-16.4,-3.9
CN=C(CF)CC1CO1 + O = CN=C(CF)CC(O)CO,opening of the epoxide with water,-24.6,-13.4
CN=C(CF)CC1CO1 + ClCl = CN=C(CF)C(Cl)C1CO1 + Cl,chlorination of a saturated carbon,-26.4,-25.7
CN=C(CF)CC1CO1 + C = CCC1CO1 + CN=CCF,exchange of groups with methane,4.6,2.1
CN=C(CF)CC1CO1 + [H][H] = CNC(CF)CC1CO1,hydrogenation of the C=N bond,-21.9,-13.2